**Geometry, computed (gas phase, Å, at the energy minimum)**

COC(=O)[C@H]1C=C[C@@H](CCl)C=C1, C9H11ClO2

23
C9H11ClO2
C 2.9971 0.5293 0.4361
H -2.0027 0.7544 0.7189
C -1.4962 -0.3416 -0.9962
H -0.7535 2.3534 -0.8240
Cl 4.0975 -0.4020 1.4941
C 0.9593 1.8856 0.2803
C 1.7279 0.9559 1.1727
H -3.2939 -1.4833 -2.5357
H -3.5427 -2.7946 -1.3485
C -1.0707 0.4429 0.2341
H 1.4676 2.7895 -0.0342
H 2.7552 -0.1042 -0.4130
H 2.0511 1.5002 2.0667
O -2.4035 -1.2765 -0.6710
H 1.3893 -0.9282 2.2701
H 3.5578 1.3958 0.0962
C -0.3286 -0.4644 1.1772
C -0.2759 1.6495 -0.1557
H -0.8571 -1.3457 1.5144
C -2.8290 -2.0949 -1.7673
C 0.9146 -0.2297 1.5936
H -1.9797 -2.6203 -2.1958
O -1.0838 -0.1711 -2.1130

Rotational constants (GHz): 1.701, 0.377, 0.355

COC(=O)[C@H]1C=C[C@H](CCl)C=C1, C9H11ClO2

23
C9H11ClO2
H 1.1567 -4.1639 -1.5889
C 0.7268 -1.7532 -0.6393
O 1.7428 -1.6496 -1.2741
C 0.2010 -3.6993 -1.8158
Cl -2.0933 4.0568 0.9849
C 1.3094 0.2313 0.7288
C -0.6671 3.0788 1.4388
H -1.8627 -0.8613 -0.1900
H 2.2935 -0.1418 0.9777
H -0.5940 -4.4355 -1.8178
H 0.0890 -1.4133 1.3253
C -0.2201 2.1652 0.2991
H 1.9091 2.2236 0.8882
C 1.0943 1.5436 0.6685
C -1.2629 1.1396 -0.0242
H -0.0714 2.8078 -0.5756
C -1.0606 -0.1753 0.0460
C 0.2546 -0.7901 0.4386
O -0.1499 -2.7583 -0.7942
H 0.2673 -3.2006 -2.7790
H 0.1182 3.7830 1.7000
H -2.2369 1.5126 -0.3126
H -0.9437 2.4997 2.3157

Rotational constants (GHz): 2.379, 0.336, 0.308

COC(=O)[C@H]1C=C[C@H](OC(F)(F)F)C=C1, C9H9F3O3

24
C9H9F3O3
O -1.8269 -0.7341 2.2661
C -0.3188 -1.5642 0.0916
H 1.3005 1.7690 -1.1637
C 0.9811 -1.5512 -0.1909
C -3.5037 1.2803 2.3112
H -4.1430 0.4465 2.5880
F 3.9681 -0.5473 -3.3118
C 1.7054 -0.3291 -0.6421
H -1.0675 1.7503 -0.6623
H 1.5754 -2.4493 -0.0895
H -2.8278 1.5007 3.1327
H 2.5217 -0.1094 0.0490
O 2.3092 -0.6450 -1.9376
O -2.7590 0.9620 1.1282
F 4.4053 -0.9034 -1.2319
H -0.7847 -2.4727 0.4470
C -1.9384 -0.0907 1.2567
C -1.2016 -0.3661 -0.0460
C 0.8266 0.8669 -0.8017
H -4.0961 2.1507 2.0552
F 3.7642 1.0418 -1.8664
H -1.9943 -0.5894 -0.7712
C -0.4769 0.8545 -0.5306
C 3.5812 -0.2709 -2.0800

Rotational constants (GHz): 1.883, 0.237, 0.225

COC(=O)[C@H]1C=C[C@H](Oc2ccccc2)C=C1, C14H14O3

31
C14H14O3
H 4.2623 -0.5364 0.3436
C 4.2855 -1.1056 -3.0082
C 4.7580 -1.0052 -1.7006
H 5.7925 -1.2270 -1.4795
C -1.9117 -0.1823 1.6657
H -2.0179 -2.0048 0.4304
H 0.7044 2.0780 1.3121
O -3.9482 0.1134 0.3811
H -1.9711 -0.7342 2.6106
H 0.3737 0.9810 -0.9653
C 3.9118 -0.6205 -0.6748
C -1.4431 -1.1016 0.5844
H -1.2385 1.6518 2.6979
C 0.0636 1.2298 1.1108
O 1.8371 0.0517 0.1398
C -5.1374 1.4789 2.2760
H -5.8351 0.6639 2.1039
C -0.9982 0.9908 1.8766
H 4.9467 -1.4066 -3.8074
O -3.8111 0.9678 2.4531
C 2.9554 -0.8159 -3.2684
H 2.5716 -0.8915 -4.2762
C 2.0896 -0.4285 -2.2456
H -0.0774 -1.5777 -0.9264
C 2.5730 -0.3272 -0.9433
C -0.3773 -0.8591 -0.1751
H -5.1686 2.1594 1.4295
C 0.4544 0.3796 -0.0533
H -5.3737 1.9990 3.1966
C -3.3283 0.2983 1.3944
H 1.0580 -0.2193 -2.4824

Rotational constants (GHz): 1.797, 0.179, 0.170

COC(=O)[C@H]1C=C[C@@H](c2ccc(C)cc2)C=C1, C15H16O2

33
C15H16O2
H 2.6273 -0.6607 1.2730
C 2.4782 -0.7036 -2.6789
H 0.0397 2.2882 2.5383
H 3.3699 -0.7879 -3.2868
C 0.2094 -0.4876 -1.0999
H -4.2893 2.8204 2.7849
C -0.7624 0.2365 2.7569
C -0.3433 -1.1675 2.4478
C 0.2232 1.2593 2.2570
C 1.0946 -0.7439 -4.7880
O -2.7012 1.5801 2.7575
C 0.0998 -0.5495 -2.4810
O -2.5954 -0.0207 1.1872
C 0.7094 -1.4673 1.6905
C 1.5829 -0.4453 1.0247
H -0.9522 -1.9613 2.8612
H 3.5744 -0.6836 -0.8331
C -3.9444 1.9922 2.1772
H 0.6415 -1.6907 -5.0837
H 0.4600 0.0553 -5.1695
C 2.5938 -0.6445 -1.2914
C -2.1140 0.5463 2.1334
H -4.6595 1.1743 2.1978
H -0.6825 -0.4087 -0.4896
H -0.8864 0.3671 3.8356
C 1.2316 -0.6590 -3.2939
C 1.4645 -0.5358 -0.4887
H 2.0647 -0.6700 -5.2754
C 1.2644 0.9477 1.4874
H -3.7925 2.3062 1.1478
H 1.9266 1.7335 1.1443
H 0.9483 -2.5057 1.4957
H -0.8811 -0.5139 -2.9383

Rotational constants (GHz): 0.887, 0.263, 0.225